**Calculated bond strengths (gas phase, 298.15 K, machine-learned potential, ±2 kJ/mol)**

O=C1CC(Cl)CN1Br:

bond  radicals formed                          bond dissociation enthalpy (kJ/mol)
C-H   O=C1C[C](Cl)CN1Br + hydrogen atom, [H]   404
C-H   O=C1[CH]C(Cl)CN1Br + hydrogen atom, [H]  402
C-H   O=C1CC(Cl)[CH]N1Br + hydrogen atom, [H]  385
C-Cl  O=C1C[CH]CN1Br + chlorine atom, [Cl]     344
Br-N  O=C1CC(Cl)C[N]1 + bromine atom, [Br]     227

O=C1CC(Cl)CN1C(F)(F)F:

bond  radicals formed                                bond dissociation enthalpy (kJ/mol)
C-F   O=C1CC(Cl)CN1[C](F)F + fluorine atom, [F]      522
C-N   O=C1CC(Cl)C[N]1 + F[C](F)F                     422
C-H   O=C1C[C](Cl)CN1C(F)(F)F + hydrogen atom, [H]   403
C-H   O=C1[CH]C(Cl)CN1C(F)(F)F + hydrogen atom, [H]  401
C-H   O=C1CC(Cl)[CH]N1C(F)(F)F + hydrogen atom, [H]  390
C-Cl  O=C1C[CH]CN1C(F)(F)F + chlorine atom, [Cl]     341

O=C1CC(Cl)CN1C1CC1:

bond  radicals formed                             bond dissociation enthalpy (kJ/mol)
C-H   O=C1CC(Cl)CN1C1[CH]C1 + hydrogen atom, [H]  458
C-N   O=C1CC(Cl)C[N]1 + [CH]1CC1                  433
C-H   O=C1CC(Cl)CN1[C]1CC1 + hydrogen atom, [H]   425
C-H   O=C1C[C](Cl)CN1C1CC1 + hydrogen atom, [H]   404
C-H   O=C1[CH]C(Cl)CN1C1CC1 + hydrogen atom, [H]  401
C-H   O=C1CC(Cl)[CH]N1C1CC1 + hydrogen atom, [H]  378
C-Cl  O=C1C[CH]CN1C1CC1 + chlorine atom, [Cl]     346

O=C1CC(Cl)CN1Cc1ccccc1:

bond  radicals formed                                  bond dissociation enthalpy (kJ/mol)
C-H   O=C1CC(Cl)CN1Cc1cc[c]cc1 + hydrogen atom, [H]    472
C-H   O=C1CC(Cl)CN1Cc1c[c]ccc1 + hydrogen atom, [H]    471
C-H   O=C1CC(Cl)CN1Cc1[c]cccc1 + hydrogen atom, [H]    471
C-C   [CH2]N1CC(Cl)CC1=O + phenyl radical, [c]1ccccc1  404
C-H   O=C1C[C](Cl)CN1Cc1ccccc1 + hydrogen atom, [H]    402
C-H   O=C1[CH]C(Cl)CN1Cc1ccccc1 + hydrogen atom, [H]   400
C-H   O=C1CC(Cl)[CH]N1Cc1ccccc1 + hydrogen atom, [H]   378
C-H   O=C1CC(Cl)CN1[CH]c1ccccc1 + hydrogen atom, [H]   361
C-N   O=C1CC(Cl)C[N]1 + benzyl radical, [CH2]c1ccccc1  352
C-Cl  O=C1C[CH]CN1Cc1ccccc1 + chlorine atom, [Cl]      344

O=C1CC(Cl)CN1O:

bond  radicals formed                           bond dissociation enthalpy (kJ/mol)
C-H   O=C1C[C](Cl)CN1O + hydrogen atom, [H]     404
C-H   O=C1[CH]C(Cl)CN1O + hydrogen atom, [H]    397
C-H   O=C1CC(Cl)[CH]N1O + hydrogen atom, [H]    381
C-Cl  O=C1C[CH]CN1O + chlorine atom, [Cl]       342
O-H   [O]N1CC(Cl)CC1=O + hydrogen atom, [H]     335
N-O   O=C1CC(Cl)C[N]1 + hydroxyl radical, [OH]  289

O=C1CC(Cl)CN1S:

bond  radicals formed                           bond dissociation enthalpy (kJ/mol)
C-H   O=C1C[C](Cl)CN1S + hydrogen atom, [H]     402
C-H   O=C1[CH]C(Cl)CN1S + hydrogen atom, [H]    402
C-H   O=C1CC(Cl)[CH]N1S + hydrogen atom, [H]    384
C-Cl  O=C1C[CH]CN1S + chlorine atom, [Cl]       343
S-H   O=C1CC(Cl)CN1[S] + hydrogen atom, [H]     314
N-S   O=C1CC(Cl)C[N]1 + sulfanyl radical, [SH]  297

O=C1CC(Cl)CN1c1ccccc1:

bond  radicals formed                                bond dissociation enthalpy (kJ/mol)
C-H   O=C1CC(Cl)CN1c1cc[c]cc1 + hydrogen atom, [H]   475
C-H   O=C1CC(Cl)CN1c1c[c]ccc1 + hydrogen atom, [H]   471
C-H   O=C1CC(Cl)CN1c1[c]cccc1 + hydrogen atom, [H]   469
C-N   O=C1CC(Cl)C[N]1 + phenyl radical, [c]1ccccc1   456
C-H   O=C1C[C](Cl)CN1c1ccccc1 + hydrogen atom, [H]   403
C-H   O=C1[CH]C(Cl)CN1c1ccccc1 + hydrogen atom, [H]  398
C-H   O=C1CC(Cl)[CH]N1c1ccccc1 + hydrogen atom, [H]  380
C-Cl  O=C1C[CH]CN1c1ccccc1 + chlorine atom, [Cl]     344

O=C1CC(F)CN1Br:

bond  radicals formed                         bond dissociation enthalpy (kJ/mol)
C-F   O=C1C[CH]CN1Br + fluorine atom, [F]     469
C-H   O=C1C[C](F)CN1Br + hydrogen atom, [H]   420
C-H   O=C1[CH]C(F)CN1Br + hydrogen atom, [H]  409
C-H   O=C1CC(F)[CH]N1Br + hydrogen atom, [H]  391
Br-N  O=C1CC(F)C[N]1 + bromine atom, [Br]     226